Electron affinities of radicals, computed (gas phase, 298.15 K, from a machine-learned potential, ±2 kJ/mol)

| radical | anion | electron affinity (kJ/mol) |
| --- | --- | --- |
| O=Cc1cccc(NC(=O)[CH]F)c1 | O=Cc1cccc(NC(=O)[CH-]F)c1 | 201 |
| [O]Cc1cccc(NC(=O)CC=O)c1 | O=CCC(=O)Nc1cccc(C[O-])c1 | 231 |
| O=Cc1cccc(NC(=O)[CH]Br)c1 | O=Cc1cccc(NC(=O)[CH-]Br)c1 | 234 |
| O=CCC(=O)[N]c1cccc(CO)c1 | O=CCC(=O)[N-]c1cccc(CO)c1 | 312 |
| O=C[CH]C(=O)Nc1cccc(CO)c1 | O=C[CH-]C(=O)Nc1cccc(CO)c1 | 318 |
| O=Cc1cccc([N]C(=O)CBr)c1 | O=Cc1cccc([N-]C(=O)CBr)c1 | 322 |
| O=Cc1cccc(NC(=O)[CH]C(=O)O)c1 | O=Cc1cccc(NC(=O)[CH-]C(=O)O)c1 | 324 |
| O=Cc1cccc([N]C(=O)CF)c1 | O=Cc1cccc([N-]C(=O)CF)c1 | 328 |
| O=Cc1cccc([N]C(=O)CC(=O)O)c1 | O=Cc1cccc([N-]C(=O)CC(=O)O)c1 | 340 |
| [O]C(=O)CC(=O)Nc1cccc(C=O)c1 | O=Cc1cccc(NC(=O)CC(=O)[O-])c1 | 442 |